Computed geometry (isolated molecules, Å, at the energy minimum)

31
C14H16O
H -2.2784 -0.5571 3.4817
C -3.6518 -1.1815 1.1922
H 2.5295 2.3871 -1.1148
H -0.6468 -0.7261 -1.8587
C -0.6093 0.4807 2.7682
C -2.4165 -0.4083 1.3011
H 1.5309 -1.9587 -0.8101
H 2.9502 -1.6743 -1.8377
H -0.2639 0.6602 3.7799
H 0.8124 2.7581 2.7913
C 1.4171 -0.0047 -1.7852
H 1.4665 -1.6808 -3.8623
H -2.2106 0.3267 0.5323
C 0.9307 2.2079 1.8670
H -0.0440 -0.6764 0.3913
H -4.0876 -1.6013 2.0909
H 0.4064 -2.7282 -2.9010
H -0.2111 0.1198 -3.3595
H 2.0621 0.5485 -2.4701
C 0.4359 0.2872 0.5054
H 2.2582 3.6445 0.9955
C 1.2470 0.7759 -0.5194
C 1.8935 1.9963 -0.3310
C 0.1650 -0.5046 -2.5518
O -2.4075 -1.7646 0.8030
C 1.8857 -1.4819 -1.7233
H -4.3383 -0.9822 0.3794
C 1.7410 2.7053 0.8574
C -1.7652 -0.1791 2.6062
C 0.9475 -1.7856 -2.9108
C 0.2513 0.9973 1.6931

Structure: C(=C/[C@@H]1CO1)/c1cccc(C2CCC2)c1

32
C16H14O2
C 2.2677 2.5090 0.6179
H 2.9123 4.4491 1.2419
H -2.5756 -4.1402 -1.9142
C 1.9517 -0.9658 0.0377
C 2.5869 0.7211 2.2159
C -2.2731 -0.7984 -1.4705
H 3.4829 1.2900 4.0742
H 1.6578 -2.9306 -0.4247
C -2.8629 -2.0194 -1.7922
C -0.9545 -0.7522 -1.0311
H 1.9217 2.8230 -0.3563
C 2.1562 1.1695 0.9735
C -2.1270 -3.1898 -1.6612
C 3.1504 1.6333 3.1049
H -0.2474 -4.0611 -1.1129
H -4.7955 -0.2626 -0.4610
C 3.2712 2.9735 2.7621
H -4.7244 1.5696 -0.6414
C -0.8144 -3.1445 -1.2108
H 2.4632 -0.3153 2.4946
C -0.2047 -1.9269 -0.8852
O -4.2215 0.4503 -2.3775
H 2.9672 -1.1414 0.3686
C 2.8239 3.4077 1.5168
H -0.5040 0.2014 -0.8017
H -3.8794 -2.0382 -2.1600
H -2.4495 1.3676 -1.6722
C -3.0441 0.4665 -1.5688
O 1.5550 0.3410 0.0557
H 3.7048 3.6755 3.4591
C 1.1794 -1.9599 -0.4147
C -4.3744 0.5981 -0.9663

Structure: C(=C/c1cccc([C@@H]2CO2)c1)/Oc1ccccc1